# Calculated bonds broken and formed (gas phase, 298.15 K, bond dissociation enthalpies in kJ/mol, ±2 kJ/mol)

CC(C)(C)CNCO + water (O) -> tert-butanol (CC(C)(C)O) + CNCO
Broken: C-C in CC(C)(C)CNCO 330.8, O-H in water (O) 496.4
Formed: C-O in tert-butanol (CC(C)(C)O) 402.1, C-H in CNCO 385.6
ΔH = 827.2 - 787.7 = 39.5 kJ/mol

CC(C)CNCBr + hydrogen peroxide (OO) -> OCNCBr + 2-propanol (CC(C)O)
Broken: C-C in CC(C)CNCBr 345.2, O-O in hydrogen peroxide (OO) 209.5
Formed: C-O in OCNCBr 391.0, C-O in 2-propanol (CC(C)O) 398.9
ΔH = 554.7 - 789.9 = -235.2 kJ/mol

CC(C)CNCC(C)C + hydrogen chloride (Cl) -> CC(C)CCl + CC(C)CN
Broken: C-N in CC(C)CNCC(C)C 344.1, Cl-H in hydrogen chloride (Cl) 431.1
Formed: C-Cl in CC(C)CCl 357.7, N-H in CC(C)CN 414.6
ΔH = 775.2 - 772.3 = 2.9 kJ/mol